**Computed torsional energies (gas phase, the rest relaxed at each angle, atoms numbered as in the SMILES, hydrogens last, ±0.4 kJ/mol)**

**C=CC(=C)C=O**

C2-C3-C5-O6 angle (degrees): energy (kJ/mol)
-120: 19
-60: 19
0: 0
60: 19
120: 19
180: 10

**Cc1ccc(-c2cc(=O)c3ccccc3o2)cc1**

C4-C5-C6-C7 angle (degrees): energy (kJ/mol)
-120: 7
-60: 8
0: 1
60: 8
120: 7
180: 1

**CO[C@@H]1CCCO1**

C1-O2-C3-C4 angle (degrees): energy (kJ/mol)
-120: 17
-60: 18
0: 35
60: 14
120: 21
180: 0